**Computed proton affinities (isolated molecules, 298.15 K, from a machine-learned potential, ±0.03 eV)**

**NC(Cl)n1cnc(NC(=O)N(C(F)F)C2CCS2)c1O**

ion formed: atom; proton affinity (eV)
- NC(Cl)n1c[nH+]c(NC(=O)N(C(F)F)C2CCS2)c1O: N; 9.805
- NC(Cl)n1cnc(NC(=[OH+])N(C(F)F)C2CCS2)c1O: O; 9.656
- [NH3+]C(Cl)n1cnc(NC(=O)N(C(F)F)C2CCS2)c1O: N; 9.114
- NC(Cl)n1cnc(NC(=O)N(C(F)F)C2CC[SH+]2)c1O: S; 8.347

**CC(C)c1cccc(C(=O)OC[N+](=O)[O-])c1**

- CC(C)c1cccc(C(=[OH+])OC[N+](=O)[O-])c1: O; 8.491

**CCCC=CCP(=O)(OC)OC**

- CCCC=CCP(=[OH+])(OC)OC: O; 9.422
- CCCC=CCP(=O)(OC)[OH+]C: O; 8.281

**C=C(CCO)COC=CP(C)C**

- C=C(CCO)COC=C[PH+](C)C: P; 10.329